Bond dissociation enthalpy by substituent (computed, gas phase, 298.15 K, ±1.8 kJ/mol)

substituent	molecule	product	bond dissociation enthalpy (kJ/mol)
methyl	CCC(C)(N)O	CC[C](C)O + [NH2]	368
phenyl	CC(N)(O)Cc1ccccc1	C[C](O)Cc1ccccc1 + [NH2]	372
carboxy	CC(N)(O)CC(=O)O	C[C](O)CC(=O)O + [NH2]	370
4-pyridyl	CC(N)(O)Cc1ccncc1	C[C](O)Cc1ccncc1 + [NH2]	370
cyano	CC(N)(O)CC#N	C[C](O)CC#N + [NH2]	376
ethynyl	C#CCC(C)(N)O	C#CC[C](C)O + [NH2]	374
2-oxopropyl	CC(=O)CCC(C)(N)O	C[C](O)CCC(C)=O + [NH2]	364
H	CC(C)(N)O	C[C](C)O + [NH2]	369